Bond dissociation enthalpies (computed, isolated molecules, 298.15 K, from a machine-learned potential, ±0.02 eV)

C#CCC(=S)OCO:

bond: radicals formed | bond dissociation enthalpy (eV)
C-C: [C]#C + [CH2]C(=S)OCO | 4.840
C-C: C#C[CH2] + OCO[C]=S | 3.321
C-O: C#CC[C]=S + [O]CO | 4.126
C-O: C#CCC([O])=S + [CH2]O | 2.886
C-O: C#CCC(=S)O[CH2] + [OH] | 4.363
C-H: [C]#CCC(=S)OCO + [H] | 5.800
C-H: C#C[CH]C(=S)OCO + [H] | 3.494
C-H: C#CCC(=S)O[CH]O + [H] | 4.277
O-H: C#CCC(=S)OC[O] + [H] | 4.530

C#Cc1cccc(C=CCS(C)(=O)=O)c1:

C-C: [C]#C + CS(=O)(=O)CC=Cc1c[c]ccc1 | 6.057
C-C: C#Cc1c[c]ccc1 + [CH]=CCS(C)(=O)=O | 5.096
C-C: [CH]=Cc1cccc(C#C)c1 + [CH2]S(C)(=O)=O | 4.556
C-S: C#Cc1cccc(C=C[CH2])c1 + C[S](=O)=O | 2.342
C-S: C#Cc1cccc(C=CC[S](=O)=O)c1 + [CH3] | 3.133
C-H: [C]#Cc1cccc(C=CCS(C)(=O)=O)c1 + [H] | 5.690
C-H: C#Cc1[c]ccc(C=CCS(C)(=O)=O)c1 + [H] | 4.962
C-H: C#Cc1c[c]cc(C=CCS(C)(=O)=O)c1 + [H] | 4.903
C-H: C#Cc1cc[c]c(C=CCS(C)(=O)=O)c1 + [H] | 4.886
C-H: C#Cc1cccc([C]=CCS(C)(=O)=O)c1 + [H] | 4.544
C-H: C#Cc1cccc(C=[C]CS(C)(=O)=O)c1 + [H] | 4.791
C-H: C#Cc1cccc(C=C[CH]S(C)(=O)=O)c1 + [H] | 3.608
C-H: C#Cc1cccc(C=CCS([CH2])(=O)=O)c1 + [H] | 4.533
C-H: C#Cc1[c]c(C=CCS(C)(=O)=O)ccc1 + [H] | 4.956